## Geometry (calculated, gas phase, Å, at the energy minimum)

### CC(O)(O)C(F)(F)F, C3H5F3O2

Rotational constants (GHz): 2.719, 1.869, 1.842

13
CC(O)(O)C(F)(F)F C3H5F3O2
C 0.1423 0.3664 -1.2887
H -0.0475 -1.9566 0.1801
O 0.4797 1.2075 0.9224
C -0.1446 0.1823 0.2101
H 0.1065 2.0421 0.6207
C 0.4070 -1.1293 0.7175
O -1.5379 0.2615 0.3021
F -0.4722 -0.5509 -2.0294
F 1.4499 0.2793 -1.5315
F -0.2646 1.5716 -1.6986
H 1.4861 -1.1596 0.5998
H 0.1711 -1.2125 1.7769
H -1.7758 0.0982 1.2185

### COc1cc(/C(O)=C/c2nc(P(C)C)no2)ncc1Cl, C12H13ClN3O3P

Rotational constants (GHz): 0.852, 0.094, 0.085

33
COc1cc(/C(O)=C/c2nc(P(C)C)no2)ncc1Cl C12H13ClN3O3P
C 1.6712 -0.2806 -2.6323
H -4.2986 1.2009 4.6963
C 0.2003 1.5556 0.2554
H 3.4321 3.0791 -2.8401
N -2.0154 1.7670 3.0432
C 2.2481 -2.2637 -4.5005
H -4.4017 -0.3770 5.4834
H 2.4738 -2.7560 -3.5548
H 0.7132 2.4987 0.1819
C 2.5907 -0.0915 -3.6596
O -1.0414 2.2957 2.1647
H -2.8791 -2.6595 4.3636
Cl 4.3869 1.4656 -4.9607
H 1.1699 -2.1454 -4.6068
C -2.2146 0.5576 2.5964
H 1.1332 -1.2057 -2.5107
N 2.0561 1.9463 -1.8012
C 3.2339 1.1484 -3.7281
C -2.3054 -1.9047 3.8268
C 2.9336 2.1205 -2.7852
H -1.5169 -1.5225 4.4740
O 2.9065 -1.0065 -4.5861
H 2.6363 -2.8526 -5.3232
H -2.8455 0.4857 5.4140
H -1.8599 -2.3740 2.9517
P -3.4577 -0.5803 3.2855
N -1.4508 0.2344 1.4956
C 0.4647 0.5782 -0.6450
C 1.4416 0.7617 -1.7372
H -0.7551 -0.6524 0.1129
C -3.7673 0.2689 4.8772
O -0.1217 -0.6240 -0.6394
C -0.7610 1.3319 1.2886

### COc1cc(/C(O)=C\c2nc(P(C)C)no2)ncc1Cl, C12H13ClN3O3P

Rotational constants (GHz): 0.441, 0.162, 0.121

33
COc1cc(/C(O)=C\c2nc(P(C)C)no2)ncc1Cl C12H13ClN3O3P
P 2.3425 0.0141 2.4239
H -4.0175 -1.3411 -2.0274
N -3.1110 0.1512 -2.5921
H 1.4488 1.5067 -1.0184
C 3.3601 -0.5971 1.0197
C 0.9475 2.4641 -0.8778
H 3.4604 -1.6818 1.0325
H 3.0742 -2.0458 3.5414
H 4.0254 -0.6175 4.0192
O -0.7878 -2.3179 2.1883
N 0.3922 -1.9172 2.8324
C -1.8458 2.0874 -3.1763
O 0.0489 2.7233 -1.9543
C -0.9568 1.8584 -2.1191
Cl -1.6344 3.4308 -4.2224
C -0.9152 -1.5499 1.0901
H -0.5149 0.5110 -0.4903
H -3.5912 1.3772 -4.1832
C -2.2616 -0.0741 -1.5800
C 3.0260 -0.9881 3.7942
H 4.3480 -0.1418 1.0784
H 1.6701 3.2712 -0.9033
C 0.8467 -0.9605 2.0705
O -3.7411 -1.8787 -1.2588
C -2.8986 1.2100 -3.3698
H -2.6195 -2.7165 0.6710
C -1.1741 0.7474 -1.3099
H 2.8971 -0.2922 0.0826
C -2.0786 -1.8550 0.3043
H 2.4056 -0.8650 4.6794
N 0.0648 -0.6936 0.9686
C -2.6343 -1.2792 -0.7908
H 0.4238 2.4605 0.0776

### O=C(NCC1CC1)OCc1ccccc1, C12H15NO2

Rotational constants (GHz): 0.943, 0.369, 0.305

30
O=C(NCC1CC1)OCc1ccccc1 C12H15NO2
H -2.5931 -0.7102 -1.0496
C 0.8901 -0.9205 -2.3364
C 2.9379 1.2494 0.0098
H -0.8767 1.0780 2.4578
C -1.1267 0.0317 2.3744
C 2.1724 2.6081 -1.8246
C 1.5415 1.4996 -2.3765
N -2.0748 -1.3283 -0.4511
H -0.2985 -0.6247 2.1538
H 3.4825 1.1496 0.9381
H -2.7248 0.1821 3.9208
C -0.7597 -1.4666 -0.7493
H 2.3372 -0.8168 -0.0442
H 0.8764 -0.8555 -3.4212
H 3.3662 3.3431 -0.1987
O -0.5015 -0.9325 -1.9654
C 2.3052 0.1413 -0.5434
H -2.1289 -1.5107 3.6185
C -2.5474 -1.5522 0.9035
H -3.0899 0.4968 1.4769
C 2.8719 2.4833 -0.6286
H 1.3482 -1.8564 -2.0276
H -3.5754 -1.9109 0.8499
H 2.1236 3.5637 -2.3274
C -2.2304 -0.5010 3.2479
O 0.0661 -2.0166 -0.0546
C 1.6019 0.2596 -1.7413
H -1.9364 -2.3496 1.3231
H 0.9977 1.5945 -3.3077
C -2.4545 -0.3283 1.7731

### COCCc1ccc(C(F)(F)F)cc1, C10H11F3O

Rotational constants (GHz): 1.590, 0.295, 0.276

25
COCCc1ccc(C(F)(F)F)cc1 C10H11F3O
C -0.7289 1.2511 -1.4626
F 2.1727 -1.1730 3.7312
C -0.3204 0.6271 0.9462
H -2.0518 0.4038 -2.9392
H -3.8413 -1.7663 -0.7216
C 2.7784 -0.3600 2.8571
H -0.8347 -0.7290 -2.3196
H -0.1417 1.6982 -2.2658
C -3.1507 -1.4882 -1.5120
C 0.1821 0.8425 -0.3385
H 0.1194 0.0526 2.9661
H 3.4413 0.0820 0.2687
C 0.5163 0.2216 1.9755
C -1.5142 0.0855 -2.0379
H -3.7163 -1.2594 -2.4205
H 1.9461 0.8055 -1.5577
F 3.1879 0.7133 3.5522
H -2.4812 -2.3284 -1.7181
H -1.3753 0.7693 1.1315
H -1.4407 2.0019 -1.1171
F 3.8806 -0.9856 2.4299
C 1.5418 0.6405 -0.5674
O -2.4299 -0.3631 -1.0659
C 1.8716 0.0240 1.7284
C 2.3889 0.2341 0.4572